Bond dissociation enthalpies of Cc1nc(N(C)C)cs1 (calculated, gas phase, 298.15 K, ±0.02 eV)

bond: radicals formed | bond dissociation enthalpy (eV)
C-N: C[N]c1csc(C)n1 + methyl radical, [CH3] | 3.001
C-H: [CH2]c1nc(N(C)C)cs1 + hydrogen atom, [H] | 3.778
C-H: [CH2]N(C)c1csc(C)n1 + hydrogen atom, [H] | 3.974
C-N: Cc1n[c]cs1 + C[N]C | 4.324
C-C: methyl radical, [CH3] + CN(C)c1cs[c]n1 | 4.517
C-H: Cc1nc(N(C)C)[c]s1 + hydrogen atom, [H] | 4.817